# Proton affinities (computed, gas phase, 298.15 K, machine-learned potential, ±2 kJ/mol)

## CC(=Cc1ccncc1)C(N)=O

ion formed: atom | proton affinity (kJ/mol)
CC(=Cc1cc[nH+]cc1)C(N)=O: N | 964
CC(=Cc1ccncc1)C(N)=[OH+]: O | 890

## CC(=Cc1ccncc1)C1CO1

CC(=Cc1cc[nH+]cc1)C1CO1: N | 967
CC(=Cc1ccncc1)C1C[OH+]1: O | 813

## CC(=O)C(C)=CBr

CC(=[OH+])C(C)=CBr: O | 838

## CC(=O)C(C)=CC1CCC1

CC(=[OH+])C(C)=CC1CCC1: O | 877

## CC(=O)C(C)=CS(C)(=O)=O

CC(=O)C(C)=CS(C)(=O)=[OH+]: O | 854
CC(=[OH+])C(C)=CS(C)(=O)=O: O | 807

## CC(=O)C=C(C)C1CC1

CC(=[OH+])C=C(C)C1CC1: O | 900

## CC(=O)C=C(C)CCO

CC(=[OH+])C=C(C)CCO: O | 917

## CC(=O)CC(C)=COC(F)(F)F

CC(=[OH+])CC(C)=COC(F)(F)F: O | 841